Bond dissociation enthalpies (calculated, isolated molecules, 298.15 K, from a machine-learned potential, ±0.5 kcal/mol)

O=C1CC(S)CCN1O

bond: radicals formed | bond dissociation enthalpy (kcal/mol)
C-S: O=C1C[CH]CCN1O + [SH] | 73.7
N-O: O=C1CC(S)CC[N]1 + [OH] | 71.9
C-H: O=C1[CH]C(S)CCN1O + [H] | 93.3
C-H: O=C1C[C](S)CCN1O + [H] | 93.4
S-H: O=C1CC([S])CCN1O + [H] | 87.9
C-H: O=C1CC(S)[CH]CN1O + [H] | 99.0
C-H: O=C1CC(S)C[CH]N1O + [H] | 91.5
O-H: [O]N1CCC(S)CC1=O + [H] | 84.0

O=C1CCCCN1Br

Br-N: O=C1CCCC[N]1 + [Br] | 53.6
C-H: O=C1[CH]CCCN1Br + [H] | 94.0
C-H: O=C1C[CH]CCN1Br + [H] | 99.3
C-H: O=C1CC[CH]CN1Br + [H] | 100.0
C-H: O=C1CCC[CH]N1Br + [H] | 92.8

O=C1CCCCN1Cl

Cl-N: O=C1CCCC[N]1 + [Cl] | 63.1
C-H: O=C1[CH]CCCN1Cl + [H] | 94.0
C-H: O=C1C[CH]CCN1Cl + [H] | 99.3
C-H: O=C1CC[CH]CN1Cl + [H] | 100.1
C-H: O=C1CCC[CH]N1Cl + [H] | 93.2